Bonds broken and formed, calculated (gas phase, 298.15 K, bond dissociation enthalpies in kcal/mol, from a machine-learned potential, ±0.6 kcal/mol):

CC(=O)Nc1nnc(CN)[nH]1 + C (methane) → CC (ethane) + NCc1nnc(NC=O)[nH]1: ΔH 9.5 kcal/mol
  broken: C-C in CC(=O)Nc1nnc(CN)[nH]1 91.4, C-H in C (methane) 104.7
  formed: C-C in CC (ethane) 90.0, C-H in NCc1nnc(NC=O)[nH]1 96.6

N#CCC(=O)NCc1ccccc1 + Cl (hydrogen chloride) → N#CCC(=O)NC(Cl)c1ccccc1 + [H][H] (hydrogen): ΔH 15.2 kcal/mol
  broken: C-H in N#CCC(=O)NCc1ccccc1 88.1, Cl-H in Cl (hydrogen chloride) 103.0
  formed: C-Cl in N#CCC(=O)NC(Cl)c1ccccc1 71.8, H-H in [H][H] (hydrogen) 104.1